## Geometry (computed, gas phase, Å, at the energy minimum)

### CS(=O)(=O)c1nc2nc(NO)nnc2s1, C5H5N5O3S2

Rotational constants (GHz): 1.245, 0.265, 0.229

20
CS(=O)(=O)c1nc2nc(NO)nnc2s1 C5H5N5O3S2
H -0.7878 3.5692 -0.6665
N -0.1089 0.5271 0.5117
N 1.4051 -1.2862 0.1495
S -2.1701 2.2718 0.7188
C -1.3360 0.7886 0.1781
C -0.9624 3.5092 0.4035
S -2.2199 -0.3501 -0.7757
N 0.5105 -3.1133 -1.1673
C 1.4684 -2.4820 -0.4305
C -0.8022 -1.3388 -0.7209
H 2.8613 -3.8163 -1.0044
C 0.2196 -0.7040 0.0015
O -3.2771 2.4264 -0.1735
H -1.3929 4.4354 0.7787
O -2.3712 2.1661 2.1266
N 2.6057 -3.2071 -0.2428
N -0.6483 -2.5248 -1.3125
O 3.7253 -2.4811 0.1887
H -0.0584 3.2520 0.9473
H 3.3392 -1.6420 0.4898

### CC/C=C(/Cl)[C@@H]1CCCN1C(F)(F)F, C9H13ClF3N

Rotational constants (GHz): 0.706, 0.502, 0.386

27
CC/C=C(/Cl)[C@@H]1CCCN1C(F)(F)F C9H13ClF3N
F 0.3946 -2.4990 0.2955
H 0.3054 2.3086 -0.8471
H 3.2218 0.1860 0.4437
H 2.1001 1.3268 -2.1479
F 1.7694 -1.5817 1.6646
H -4.2756 0.4231 0.7176
C 0.3786 0.2415 -0.1290
C 1.5440 -1.8258 0.3448
H -2.7941 -0.5247 -1.3475
C 2.7540 0.0675 -0.5396
F 2.5296 -2.6304 -0.0501
C -2.4414 -0.7335 0.8160
H -3.7562 0.0399 2.3588
Cl -0.5579 0.2692 -2.6917
C 2.2929 1.4080 -1.0803
N 1.4921 -0.6810 -0.4438
H -1.5793 -0.8285 1.4730
H -2.9323 -1.7087 0.8143
C 0.9885 1.6458 -0.3217
C -2.0262 -0.4226 -0.5894
H -2.9194 1.2886 1.4311
H 3.4440 -0.4529 -1.1978
H 3.0267 2.1930 -0.9132
C -3.4060 0.3160 1.3655
H 0.0692 0.1198 0.9093
H 1.1979 2.0772 0.6568
C -0.8202 -0.0222 -0.9920

### CC/C=C(\Cl)[C@@H]1CCCN1C(F)(F)F, C9H13ClF3N

Rotational constants (GHz): 0.780, 0.427, 0.357

27
CC/C=C(\Cl)[C@@H]1CCCN1C(F)(F)F C9H13ClF3N
C 2.8132 0.0050 -0.9366
H -0.6068 0.3911 2.0374
Cl 1.9280 -0.7885 1.9983
C 3.3163 1.4028 -1.2933
H 2.7088 1.8456 -2.0821
C 1.3840 0.0388 -0.5050
C -0.5515 -0.1978 1.1202
F -2.5350 2.1513 -0.7240
H 0.6507 0.3829 -1.2252
H -2.5194 -2.7031 0.0150
H -3.3513 -0.4238 0.1184
C -1.8586 1.6784 0.3243
C 0.8963 -0.2591 0.6963
F -2.7079 1.7586 1.3812
H 3.4331 -0.4296 -0.1549
H -0.4150 -2.3167 1.6549
H -2.5649 -0.4515 -1.4709
H 4.3478 1.3669 -1.6402
C -2.4004 -0.5687 -0.4029
F -0.8554 2.5111 0.5989
H 3.2686 2.0600 -0.4263
N -1.3894 0.3963 0.0643
C -1.1593 -1.5936 1.3332
H -1.0103 -2.1758 -0.7409
H -1.9367 -1.5353 2.0956
C -1.7835 -1.9038 -0.0223
H 2.8987 -0.6415 -1.8131